Geometry (computed, gas phase, Å, at the energy minimum)

CC(C)[C@H]1CCC=C[C@H]1CCO, C11H20O

32
C11H20O
C 2.3341 1.0355 0.1852
C 1.6376 -0.2310 0.6773
C 2.6748 -1.3470 0.7865
C 0.4740 -0.6299 -0.2430
C -0.2973 -1.8536 0.2534
C -1.2399 -2.3785 -0.8248
C -1.9732 -1.2716 -1.5200
C -1.6523 0.0169 -1.3861
C -0.5163 0.5150 -0.5319
C -1.0514 1.1988 0.7355
C -1.9528 2.3883 0.4486
O -1.3072 3.3936 -0.3240
H 3.1899 1.2716 0.8180
H 2.7026 0.8913 -0.8329
H 1.6753 1.9020 0.1774
H 1.2398 -0.0442 1.6804
H 3.5265 -1.0164 1.3811
H 2.2778 -2.2450 1.2546
H 3.0465 -1.6176 -0.2043
H 0.9206 -0.8986 -1.2106
H 0.3830 -2.6495 0.5517
H -0.8712 -1.5811 1.1433
H -1.9552 -3.0824 -0.3940
H -0.6700 -2.9478 -1.5664
H -2.7930 -1.5474 -2.1729
H -2.2280 0.7604 -1.9243
H 0.0030 1.2825 -1.1098
H -1.6167 0.4823 1.3366
H -0.2181 1.5429 1.3544
H -2.3214 2.8075 1.3887
H -2.8192 2.0849 -0.1353
H -0.6023 3.7682 0.2076

Rotational constants (GHz): 1.033, 0.769, 0.497

CC(C)[C@H]1CCC=C[C@@H]1CCO, C11H20O

32
C11H20O
C -0.3281 -2.0122 -1.4399
C -0.3205 -0.4873 -1.5341
C 0.3107 -0.0889 -2.8653
C 0.4083 0.1270 -0.3248
C 0.7623 1.6062 -0.5038
C -0.4783 2.4761 -0.6580
C -1.4790 2.1656 0.4128
C -1.4277 1.0484 1.1408
C -0.4104 -0.0460 0.9683
C 0.4750 -0.1633 2.2152
C 1.1597 -1.5137 2.3391
O 0.2325 -2.5855 2.4591
H -0.9187 -2.4452 -2.2474
H 0.6912 -2.3936 -1.5334
H -0.7303 -2.3786 -0.4972
H -1.3561 -0.1312 -1.5203
H 0.2357 0.9785 -3.0641
H 1.3688 -0.3614 -2.8811
H -0.1777 -0.6144 -3.6862
H 1.3493 -0.4248 -0.2172
H 1.3073 1.9407 0.3827
H 1.4353 1.7408 -1.3500
H -0.9359 2.3286 -1.6413
H -0.2042 3.5319 -0.6110
H -2.2702 2.8828 0.5948
H -2.1701 0.8903 1.9159
H -0.9664 -0.9841 0.9092
H 1.2313 0.6263 2.2138
H -0.1342 -0.0006 3.1104
H 1.8494 -1.5074 3.1874
H 1.7412 -1.7374 1.4463
H -0.2500 -2.4677 3.2795

Rotational constants (GHz): 1.128, 0.736, 0.536

C[C@]1(C=O)CNc2c1cnn2CC(=O)c1ncno1, C11H11N5O3

30
C11H11N5O3
C -4.0757 -0.5264 0.7210
C -2.6542 -0.9349 0.3527
C -2.7059 -2.1638 -0.5379
O -2.2519 -3.2441 -0.2530
C -1.7514 -1.1692 1.6002
N -0.3814 -0.6588 1.3033
C -0.5931 0.1309 0.1746
C -1.8441 0.1073 -0.3762
C -1.7680 1.0083 -1.4555
N -0.5534 1.5530 -1.5402
N 0.1609 1.0044 -0.5098
C 1.5166 1.4042 -0.2944
C 2.4755 0.2350 -0.3735
O 2.1371 -0.9208 -0.4013
C 3.9172 0.6163 -0.3726
N 4.3960 1.8223 -0.3704
C 5.7452 1.5753 -0.3691
N 6.0709 0.3130 -0.3701
O 4.8418 -0.3413 -0.3716
H -4.6841 -0.3826 -0.1723
H -4.0585 0.4117 1.2733
H -4.5516 -1.2894 1.3375
H -3.1925 -1.9943 -1.5174
H -1.7114 -2.2212 1.8701
H -2.1535 -0.5962 2.4351
H 0.2779 -1.4040 1.1153
H -2.5144 1.3000 -2.1747
H 1.6422 1.8677 0.6883
H 1.7680 2.1517 -1.0430
H 6.4959 2.3457 -0.3683

Rotational constants (GHz): 1.031, 0.182, 0.168